## Conformers (computed, isolated molecules, atoms numbered as in the SMILES, hydrogens last, ±0.1 kcal/mol)

### Cc1ccc(CO)c(S(C)(=O)=O)c1

conformer,shape,relative energy (kcal/mol)
1,C4-C5-C6-O7 -98°; C5-C6-O7-H21 -73°; C5-C8-S9-C10 79°; hydrogen bond O7-H···O12 1.98 Å,0.00
2,C4-C5-C6-O7 -128°; C5-C6-O7-H21 -92°; C5-C8-S9-C10 -87°; hydrogen bond O7-H···O12 2.00 Å,0.20
3,C4-C5-C6-O7 -127°; C5-C6-O7-H21 -92°; C5-C8-S9-C10 -87°; hydrogen bond O7-H···O12 2.00 Å,0.20
4,C4-C5-C6-O7 -95°; C5-C6-O7-H21 -74°; C5-C8-S9-C10 -167°; hydrogen bond O7-H···O12 1.99 Å,2.71

### Cc1ccc(CO)c2c1CCO2

conformer,shape,relative energy (kcal/mol)
1,C4-C5-C6-O7 123°; C5-C6-O7-H20 60°,0.00
2,C4-C5-C6-O7 -21°; C5-C6-O7-H20 -62°,1.31
3,C4-C5-C6-O7 3°; C5-C6-O7-H20 -178°,1.74

### Cc1ccc(CO[C@H](OC(=O)[C@@H](O)c2ncon2)S(N)(=O)=O)cc1

conformer,shape,relative energy (kcal/mol)
1,C4-C5-C6-O7 140°; C5-C6-O7-C8 173°; C6-O7-C8-O9 -150°; O7-C8-O9-C10 145°; C8-O9-C10-O11 -6°; hydrogen bond O13-H···O11 2.07 Å; hydrogen bond N20-H···N15 2.07 Å,0.00
2,C4-C5-C6-O7 59°; C5-C6-O7-C8 72°; C6-O7-C8-O9 -83°; O7-C8-O9-C10 124°; C8-O9-C10-O11 7°; hydrogen bond O13-H···O11 2.10 Å,0.06
3,C4-C5-C6-O7 123°; C5-C6-O7-C8 -60°; C6-O7-C8-O9 -76°; O7-C8-O9-C10 129°; C8-O9-C10-O11 3°,2.20
4,C4-C5-C6-O7 -64°; C5-C6-O7-C8 -107°; C6-O7-C8-O9 -149°; O7-C8-O9-C10 -64°; C8-O9-C10-O11 -4°; hydrogen bond O13-H···O11 2.10 Å; hydrogen bond N20-H···O11 2.14 Å,2.71

### Cc1ccc(CO[C@H]2Cc3ccncc3C2)[nH]1

conformer,shape,relative energy (kcal/mol)
1,C4-C5-C6-O7 -147°; C5-C6-O7-C8 90°; C6-O7-C8-C9 -175°,0.00
2,C4-C5-C6-O7 -117°; C5-C6-O7-C8 63°; C6-O7-C8-C9 153°,0.75
3,C4-C5-C6-O7 -127°; C5-C6-O7-C8 61°; C6-O7-C8-C9 67°,0.94
4,C4-C5-C6-O7 129°; C5-C6-O7-C8 -67°; C6-O7-C8-C9 167°,1.06

### Cc1ccc(COc2ccccc2CN)nc1Oc1ccccc1

conformer,shape,relative energy (kcal/mol)
1,C4-C5-C6-O7 164°; C5-C6-O7-C8 -67°; C6-O7-C8-C9 -10°; C12-C13-C14-N15 109°; C13-C14-N15-H38 55°,0.00
2,C4-C5-C6-O7 -5°; C5-C6-O7-C8 -180°; C6-O7-C8-C9 0°; C12-C13-C14-N15 110°; C13-C14-N15-H38 57°,2.09
3,C4-C5-C6-O7 -4°; C5-C6-O7-C8 -180°; C6-O7-C8-C9 1°; C12-C13-C14-N15 111°; C13-C14-N15-H38 57°,2.10
4,C4-C5-C6-O7 -54°; C5-C6-O7-C8 -69°; C6-O7-C8-C9 -8°; C12-C13-C14-N15 -108°; C13-C14-N15-H38 -64°,3.21
5,C4-C5-C6-O7 113°; C5-C6-O7-C8 170°; C6-O7-C8-C9 64°; C12-C13-C14-N15 -115°; C13-C14-N15-H38 -84°,3.53

### Cc1ccc(CS(C)(=O)=O)c(NN)c1N(C)C

conformer,shape,relative energy (kcal/mol)
1,C4-C5-C6-S7 -62°; C5-C6-S7-C8 -50°; C5-C11-N12-N13 -62°; C11-N12-N13-H29 158°; C11-C14-N15-C16 -127°,0.00
2,C4-C5-C6-S7 -76°; C5-C6-S7-C8 -54°; C5-C11-N12-N13 63°; C11-N12-N13-H29 82°; C11-C14-N15-C16 101°,0.01
3,C4-C5-C6-S7 -84°; C5-C6-S7-C8 70°; C5-C11-N12-N13 -52°; C11-N12-N13-H29 -15°; C11-C14-N15-C16 94°; hydrogen bond N13-H···O10 2.07 Å,0.88
4,C4-C5-C6-S7 73°; C5-C6-S7-C8 54°; C5-C11-N12-N13 -74°; C11-N12-N13-H29 -16°; C11-C14-N15-C16 129°,1.01
5,C4-C5-C6-S7 -73°; C5-C6-S7-C8 -176°; C5-C11-N12-N13 -71°; C11-N12-N13-H29 108°; C11-C14-N15-C16 -93°,1.12